Deprotonation enthalpies of C1Cc2[nH]nnc21 (computed, gas phase, 298.15 K, from a machine-learned potential, ±1.8 kJ/mol)

ion formed	atom	deprotonation enthalpy (kJ/mol)
C1Cc2[n-]nnc21	N	1432.1